Calculated conformers (isolated molecules, atoms numbered as in the SMILES, hydrogens last, ±0.1 kcal/mol):

CC(C)CC(=O)CN(C)C:

conformer	shape	relative energy (kcal/mol)
1	C1-C2-C4-C5 69°; C2-C4-C5-O6 16°; C4-C5-C7-N8 47°; C5-C7-N8-C9 -171°	0.00
2	C1-C2-C4-C5 60°; C2-C4-C5-O6 -117°; C4-C5-C7-N8 41°; C5-C7-N8-C9 -167°	0.12
3	C1-C2-C4-C5 -169°; C2-C4-C5-O6 12°; C4-C5-C7-N8 -45°; C5-C7-N8-C9 168°	0.15
4	C1-C2-C4-C5 -170°; C2-C4-C5-O6 21°; C4-C5-C7-N8 -173°; C5-C7-N8-C9 68°	1.36

C#C/C=N\OC(=O)Cc1ccc([N+](=O)[O-])cc1:

conformer	shape	relative energy (kcal/mol)
1	C3-N4-O5-C6 172°; N4-O5-C6-O7 0°; O5-C6-C8-C9 71°; C6-C8-C9-C10 -94°; C11-C12-N13-O14 -1°	0.00
2	C3-N4-O5-C6 173°; N4-O5-C6-O7 0°; O5-C6-C8-C9 76°; C6-C8-C9-C10 -103°; C11-C12-N13-O14 179°	0.05
3	C3-N4-O5-C6 174°; N4-O5-C6-O7 0°; O5-C6-C8-C9 81°; C6-C8-C9-C10 -107°; C11-C12-N13-O14 -180°	0.06
4	C3-N4-O5-C6 177°; N4-O5-C6-O7 -5°; O5-C6-C8-C9 -86°; C6-C8-C9-C10 -76°; C11-C12-N13-O14 1°	0.06
5	C3-N4-O5-C6 164°; N4-O5-C6-O7 -5°; O5-C6-C8-C9 51°; C6-C8-C9-C10 -97°; C11-C12-N13-O14 3°	0.10

CS[C@H]1CCN(C(C)(C)C)C1:

conformer	shape	relative energy (kcal/mol)
1	C1-S2-C3-C4 74°; C5-N6-C7-C8 -64°	0.00
2	C1-S2-C3-C4 175°; C5-N6-C7-C8 67°	0.28
3	C1-S2-C3-C4 -66°; C5-N6-C7-C8 62°	0.31
4	C1-S2-C3-C4 -54°; C5-N6-C7-C8 -62°	0.72
5	C1-S2-C3-C4 79°; C5-N6-C7-C8 -68°	1.61